One bond to hydrogen stretched or pressed, calculated positions (Å) and forces (eV/Å, ±0.009). Atoms in the order of the SMILES, hydrogens last

molecule             bond    relaxed length (Å)  length (Å)  force on H, away from its neighbour (eV/Å)  energy above the relaxed shape (eV)
CCc1cccc(NC(C)=O)c1  N8–H21  1.00                1.30        -5.69                                       1.17

## CCc1cccc(NC(C)=O)c1

Positions:
C1 -1.00 -3.34 -0.31
C2 -1.90 -2.11 -0.31
C3 -1.27 -0.96 0.43
C4 -1.55 -0.73 1.77
C5 -0.92 0.31 2.45
C6 -0.01 1.12 1.80
C7 0.28 0.90 0.45
N8 1.21 1.77 -0.15
C9 1.67 1.77 -1.44
C10 2.65 2.88 -1.75
O11 1.33 0.97 -2.29
C12 -0.35 -0.14 -0.23
H13 -0.78 -3.67 0.71
H14 -1.46 -4.17 -0.85
H15 -0.05 -3.11 -0.80
H16 -2.12 -1.81 -1.33
H17 -2.85 -2.36 0.16
H18 -2.27 -1.36 2.29
H19 -1.15 0.49 3.49
H20 0.47 1.93 2.32
H21 1.69 2.69 0.63
H22 2.18 3.56 -2.46
H23 3.51 2.44 -2.24
H24 2.97 3.44 -0.88
H25 -0.13 -0.31 -1.27

Forces:
C1 0.01 0.01 0.00
C2 0.01 0.01 0.00
C3 0.01 0.03 0.04
C4 0.00 -0.02 -0.03
C5 0.01 0.04 0.04
C6 -0.07 -0.10 -0.01
C7 0.15 0.31 0.25
N8 1.83 3.55 3.06
C9 0.26 0.43 0.23
C10 0.04 -0.03 -0.06
O11 -0.10 -0.12 0.00
C12 -0.02 -0.05 -0.06
H13 0.00 0.00 -0.01
H14 0.00 -0.01 0.00
H15 0.00 0.00 0.00
H16 0.00 0.00 -0.01
H17 -0.01 0.00 0.00
H18 0.00 -0.01 0.00
H19 0.00 -0.01 -0.02
H20 0.02 0.03 -0.01
H21 -2.12 -4.05 -3.39
H22 0.00 0.01 -0.02
H23 -0.01 0.01 -0.01
H24 0.01 0.00 -0.01
H25 0.00 0.00 -0.01